Geometry and vibrations, calculated (isolated molecules, Å, at the energy minimum):

C[Si](C)(C)[C@H]1NCCC[C@H]1NO, C8H20N2OSi:

32
C[Si](C)(C)[C@H]1NCCC[C@H]1NO C8H20N2OSi
N -0.3892 -1.5536 0.3457
C 1.8407 2.1594 0.5539
C -0.9676 -2.4121 -0.6842
Si 1.1677 0.5473 1.2158
H -2.1262 -2.3327 -2.5057
H 2.5747 1.9896 -0.2357
H -1.5767 -3.1737 -0.1966
C -1.7736 -1.6500 -1.7304
O -2.0693 1.9319 -1.6023
C 0.4023 -0.4472 -0.2077
C -0.3290 0.3740 -1.2804
H -2.6677 -1.2259 -1.2622
H -0.9039 1.4990 2.1976
C -0.9273 -0.5421 -2.3503
H -2.0118 0.6154 -0.1831
C 2.5565 -0.4839 1.9206
H -0.0996 -0.9941 -2.9045
H 0.3800 1.3742 3.4032
N -1.3123 1.2220 -0.6011
H -1.5088 0.0483 -3.0568
H -0.5151 -0.0636 2.9398
H 3.0058 -0.0028 2.7908
C -0.0925 0.8681 2.5594
H 3.3453 -0.6422 1.1835
H -1.1183 -1.2031 0.9547
H 1.2547 -0.9151 -0.7194
H -0.1378 -2.9278 -1.1769
H -1.9428 2.8462 -1.3416
H 1.0373 2.7738 0.1469
H 2.1840 -1.4616 2.2281
H 0.3861 1.0559 -1.7460
H 2.3345 2.7263 1.3450

Frequencies (harmonic, cm-1): 51, 77, 100, 104, 148, 160, 165, 174, 180, 193, 204, 207, 228, 279, 300, 324, 348, 351, 426, 511, 571, 616, 640, 678, 700, 702, 723, 748, 763, 795, 815, 858, 865, 870, 879, 891, 933, 948, 985, 1024, 1061, 1075, 1083, 1142, 1151, 1206, 1236, 1238, 1279, 1282, 1289, 1301, 1327, 1342, 1354, 1368, 1378, 1389, 1406, 1458, 1463, 1464, 1471, 1472, 1481, 1483, 1485, 1497, 1498, 1502, 2983, 3013, 3021, 3026, 3026, 3026, 3028, 3052, 3071, 3084, 3101, 3102, 3104, 3107, 3115, 3118, 3122, 3466, 3512, 3836
Zero-point energy: 739 kJ/mol
Entropy at 298.15 K (vibrations below 60 cm^-1 counted as 60): 512.4 J/(mol K)
Rotational constants (GHz): 1.085, 0.617, 0.485

C[Si](C)(C)[C@H]1NCCC[C@@H]1NO, C8H20N2OSi:

32
C[Si](C)(C)[C@H]1NCCC[C@@H]1NO C8H20N2OSi
H -3.1877 0.2565 0.0546
C -0.1303 0.7014 2.6142
O -1.4972 -2.2787 -0.8169
H 0.6142 -1.9018 -2.1734
H -1.6149 2.9497 -0.3571
H -0.1589 3.2625 0.5738
C -1.1384 2.7876 0.6111
Si -0.9904 0.9630 0.9735
C -2.7133 0.2314 1.0383
H 1.2915 0.5724 -2.7746
N 1.1607 1.0608 -0.7703
H 2.9644 -1.2283 -2.5797
C 2.4494 -0.8758 -1.6839
C 1.9391 0.5452 -1.8939
C 1.2961 -1.8074 -1.3257
H 1.1773 -1.2258 0.7376
H 2.7669 1.2300 -2.0802
H -3.3464 0.8092 1.7141
C 0.5146 -1.2543 -0.1375
H -2.6896 -0.7976 1.3972
H -0.0715 -0.3594 2.8602
H 1.7741 1.1679 0.0307
H 3.1840 -0.8727 -0.8725
H -1.7397 3.2893 1.3712
N -0.6009 -2.0957 0.2963
H -0.2421 -3.0330 0.4519
H -2.3189 -1.9140 -0.4790
H 0.8835 1.1067 2.6079
C 0.0400 0.1776 -0.4142
H 1.6682 -2.8087 -1.0921
H -0.6747 1.2019 3.4167
H -0.6092 0.1400 -1.2983

Frequencies (harmonic, cm-1): 40, 82, 110, 123, 137, 153, 167, 184, 187, 199, 218, 223, 233, 270, 324, 335, 359, 396, 431, 454, 509, 625, 648, 678, 690, 702, 710, 765, 768, 798, 835, 859, 866, 874, 878, 885, 921, 978, 990, 1031, 1059, 1108, 1117, 1139, 1154, 1180, 1238, 1245, 1274, 1284, 1291, 1303, 1330, 1337, 1350, 1376, 1382, 1388, 1396, 1456, 1459, 1463, 1471, 1472, 1483, 1487, 1490, 1497, 1499, 1505, 2990, 3005, 3014, 3020, 3024, 3024, 3026, 3029, 3068, 3081, 3086, 3098, 3101, 3107, 3114, 3117, 3124, 3468, 3483, 3816
Zero-point energy: 740 kJ/mol
Entropy at 298.15 K (vibrations below 60 cm^-1 counted as 60): 507.5 J/(mol K)
Rotational constants (GHz): 1.031, 0.660, 0.494

C[Si](C)(C)[C@H]1NCNCC[C@]2(F)CNC[C@H](Cl)[C@@H]12, C12H25ClFN3Si:

43
C[Si](C)(C)[C@H]1NCNCC[C@]2(F)CNC[C@H](Cl)[C@@H]12 C12H25ClFN3Si
C -1.0321 2.3275 1.8300
H 0.3377 3.0902 -1.1505
H -2.0181 -1.3988 -0.9405
H 2.9380 1.9301 -0.5462
N -0.1765 2.8925 0.8079
C -0.7927 0.8818 2.3168
H 0.3762 -1.3866 0.9342
N -0.6068 1.2261 -1.0200
H -0.9648 -1.8427 2.8882
H -2.0642 2.4225 1.4926
H 2.4857 -2.3299 -0.7454
H 2.1849 -0.0068 -3.9784
C 1.3871 -0.4038 -3.3476
H -1.3947 3.1147 -0.8516
H 1.2622 -1.4588 -3.5753
H 3.2345 -1.0450 0.2100
C -0.3960 -0.8304 0.3884
C 0.3277 0.2744 -0.3920
C 2.7375 1.5641 -1.5555
C -0.4623 2.6167 -0.5833
Si 1.8010 -0.0657 -1.5587
N -2.5253 -2.4542 1.6500
C -1.2054 -1.8694 -0.3916
C -1.8281 -1.4108 2.3747
H -1.5556 0.9354 -0.8438
H -1.2698 0.8167 3.2986
C -1.3459 -0.2698 1.4801
H -2.3305 -3.6711 -0.0286
H 3.7005 1.4374 -2.0547
F -2.5317 0.1925 0.8487
H 2.1926 2.3389 -2.0960
H 0.4641 0.1150 -3.6104
H 0.2743 0.7193 2.4882
H 0.8616 0.8112 0.4064
H -0.9356 2.9571 2.7165
C 2.9415 -1.3428 -0.7996
H -3.4009 -2.0821 1.3055
H 3.8562 -1.4251 -1.3898
C -1.7374 -2.9594 0.5425
H 0.8024 2.7973 1.0295
H -2.4981 -1.0023 3.1310
Cl -0.2168 -2.7070 -1.6265
H -0.8762 -3.4986 0.9462

Frequencies (harmonic, cm-1): 36, 49, 71, 96, 119, 120, 133, 142, 146, 167, 191, 205, 220, 221, 233, 248, 255, 263, 295, 303, 314, 341, 351, 358, 378, 420, 442, 498, 543, 586, 594, 627, 638, 681, 693, 698, 706, 716, 738, 754, 770, 792, 797, 828, 844, 861, 862, 866, 888, 907, 924, 963, 993, 1012, 1028, 1051, 1066, 1095, 1105, 1118, 1141, 1178, 1182, 1193, 1199, 1216, 1250, 1263, 1281, 1284, 1289, 1292, 1301, 1309, 1337, 1353, 1358, 1365, 1376, 1386, 1394, 1397, 1406, 1418, 1460, 1462, 1465, 1469, 1474, 1474, 1478, 1483, 1488, 1491, 1495, 1510, 1512, 1522, 2955, 3008, 3019, 3022, 3022, 3032, 3034, 3036, 3040, 3053, 3069, 3094, 3097, 3098, 3099, 3102, 3102, 3107, 3111, 3117, 3128, 3147, 3532, 3572, 3583
Zero-point energy: 978 kJ/mol
Entropy at 298.15 K (vibrations below 60 cm^-1 counted as 60): 603.4 J/(mol K)
Rotational constants (GHz): 0.421, 0.350, 0.228